## Calculated acidities of CC(C)(CCO)C(F)(F)F (isolated molecules, 298.15 K, ±0.5 kcal/mol)

ion formed: atom; deprotonation enthalpy (kcal/mol)
CC(C)(CC[O-])C(F)(F)F: O; 365.3